Geometry (calculated, gas phase, Å, at the energy minimum)

21
C6H13NO
C 0.15 0.04 -1.08
O 0.49 -0.40 0.22
N 0.97 0.30 2.90
C -1.19 -0.49 -1.46
C -2.41 0.22 -0.95
H 2.54 -0.36 -0.02
H -1.26 -1.57 -1.53
H -3.27 -0.37 -0.68
H 0.13 1.14 -1.11
H 0.04 0.02 2.59
H 2.96 -0.05 2.37
H -1.63 1.24 -2.77
C 1.76 0.06 0.62
H 1.06 -0.00 3.86
H 1.93 -1.45 2.10
H -2.64 -0.23 -3.12
H 0.92 -0.30 -1.79
H 1.80 1.15 0.55
C 1.96 -0.36 2.06
C -2.04 0.31 -2.41
H -2.25 1.10 -0.34
SMILES: NCCOCC1CC1

26
C7H14N2O2S
C 0.37 0.00 2.07
H -1.74 -3.66 -1.24
H 1.91 2.27 0.81
H 0.98 1.64 -1.58
O 1.14 -2.22 -1.47
H 1.02 -0.78 2.47
H -0.21 -0.20 -2.45
C 0.91 2.23 1.26
H -1.60 -0.79 0.13
S -0.07 -2.31 -0.70
H 1.36 -0.08 0.17
H 0.61 3.24 1.51
H -0.86 -3.16 -2.58
H -0.58 2.45 -1.60
C -0.03 1.52 0.31
H -1.76 0.39 -1.88
C 0.34 0.07 0.56
H 1.76 1.30 2.90
C -0.04 1.60 -1.20
N -1.24 -2.90 -1.69
C -0.63 -0.67 -0.35
H -0.63 -0.16 2.47
H -1.06 1.66 0.69
N 0.86 1.36 2.46
C -0.72 0.25 -1.60
O -0.11 -3.04 0.53
SMILES: NS(=O)(=O)[C@@H]1CC[C@@H]2CNC[C@H]21

26
C7H14N2O2S
C 1.91 -0.39 0.51
C -1.67 -1.16 0.27
H 0.21 3.38 -1.98
H 0.68 -3.32 -0.28
H -0.34 -0.52 1.79
H 1.91 1.76 1.03
H 2.82 -0.61 -0.05
C -0.44 -0.38 0.71
H -1.56 -3.15 -0.28
C -0.09 1.09 0.44
H -2.54 -0.99 0.88
S -0.89 1.72 -1.01
N -0.28 3.25 -1.12
H 2.10 -0.60 1.56
H 0.69 -2.83 1.41
H 1.75 1.42 -0.68
N -1.18 -2.56 0.44
H -1.92 -0.93 -0.77
O -2.29 1.83 -0.72
C 0.68 -1.15 0.04
H -0.45 1.75 1.24
H 0.58 -1.03 -1.04
O -0.43 0.99 -2.15
C 0.31 -2.57 0.42
C 1.46 1.08 0.32
H -1.01 3.93 -0.98
SMILES: NS(=O)(=O)[C@@H]1CC[C@H]2CNC[C@@H]21

26
C7H14N2O2S
H -2.97 -0.36 -2.86
H 3.16 -0.43 1.03
H -1.42 -1.51 1.07
C 0.07 0.76 0.48
S -2.25 0.41 -0.91
H 3.04 1.44 -0.63
H -0.10 -0.30 -1.41
N -2.83 -0.74 -1.94
H 0.77 -0.06 2.40
H -3.66 -1.17 -1.57
N 2.24 0.90 -0.33
C -0.67 -1.55 0.27
O -3.08 0.39 0.26
H 0.66 2.00 -1.22
H 1.45 -1.83 0.06
C 1.02 1.71 -0.24
H 0.85 -2.33 1.64
O -2.06 1.61 -1.66
C 1.00 -0.15 1.34
H -0.90 -2.39 -0.38
H 1.17 2.61 0.36
C 2.40 0.36 1.02
C -0.66 -0.22 -0.47
H -0.66 1.29 1.09
H 2.70 1.13 1.74
C 0.74 -1.59 0.85
SMILES: NS(=O)(=O)[C@@H]1CC[C@H]2CNC[C@H]21